# Enthalpies of homolysis, computed (gas phase, 298.15 K, machine-learned potential, ±0.6 kcal/mol)

## CCc1nc2ccc(CN)cc2[nH]1

bond	radicals formed	enthalpy of homolysis (kcal/mol)
C-N	[CH2]c1ccc2nc(CC)[nH]c2c1 + [NH2] (amino radical)	72.9
C-C	[CH3] (methyl radical) + [CH2]c1nc2ccc(CN)cc2[nH]1	78.3
C-H	CCc1nc2ccc([CH]N)cc2[nH]1 + [H] (hydrogen atom)	80.6
C-H	C[CH]c1nc2ccc(CN)cc2[nH]1 + [H] (hydrogen atom)	87.1
C-C	CCc1nc2cc[c]cc2[nH]1 + [CH2]N	95.6
N-H	CCC1=Nc2ccc(CN)cc2[N]1 + [H] (hydrogen atom)	97.6
N-H	CCc1nc2ccc(C[NH])cc2[nH]1 + [H] (hydrogen atom)	100.6
C-H	[CH2]Cc1nc2ccc(CN)cc2[nH]1 + [H] (hydrogen atom)	101.5
C-C	[CH2]C (ethyl radical) + NCc1ccc2n[c][nH]c2c1	108.4
C-H	CCc1nc2c[c]c(CN)cc2[nH]1 + [H] (hydrogen atom)	112.9
C-H	CCc1nc2ccc(CN)[c]c2[nH]1 + [H] (hydrogen atom)	113.4
C-H	CCc1nc2[c]cc(CN)cc2[nH]1 + [H] (hydrogen atom)	114.3

## CCc1nc2ccc(CO)cc2[nH]1

bond	radicals formed	enthalpy of homolysis (kcal/mol)
C-C	[CH3] (methyl radical) + [CH2]c1nc2ccc(CO)cc2[nH]1	78.1
C-O	[CH2]c1ccc2nc(CC)[nH]c2c1 + [OH] (hydroxyl radical)	81.0
C-H	CCc1nc2ccc([CH]O)cc2[nH]1 + [H] (hydrogen atom)	83.3
C-H	C[CH]c1nc2ccc(CO)cc2[nH]1 + [H] (hydrogen atom)	86.9
N-H	CCC1=Nc2ccc(CO)cc2[N]1 + [H] (hydrogen atom)	98.6
C-C	CCc1nc2cc[c]cc2[nH]1 + [CH2]O	99.5
C-H	[CH2]Cc1nc2ccc(CO)cc2[nH]1 + [H] (hydrogen atom)	101.4
O-H	CCc1nc2ccc(C[O])cc2[nH]1 + [H] (hydrogen atom)	104.7
C-C	[CH2]C (ethyl radical) + OCc1ccc2n[c][nH]c2c1	108.6
C-H	CCc1nc2c[c]c(CO)cc2[nH]1 + [H] (hydrogen atom)	113.1
C-H	CCc1nc2ccc(CO)[c]c2[nH]1 + [H] (hydrogen atom)	113.9
C-H	CCc1nc2[c]cc(CO)cc2[nH]1 + [H] (hydrogen atom)	114.4

## CCc1nc2ccc(F)cc2[nH]1

bond	radicals formed	enthalpy of homolysis (kcal/mol)
C-C	[CH3] (methyl radical) + [CH2]c1nc2ccc(F)cc2[nH]1	77.9
C-H	C[CH]c1nc2ccc(F)cc2[nH]1 + [H] (hydrogen atom)	86.6
N-H	CCC1=Nc2ccc(F)cc2[N]1 + [H] (hydrogen atom)	96.8
C-H	[CH2]Cc1nc2ccc(F)cc2[nH]1 + [H] (hydrogen atom)	101.2
C-C	[CH2]C (ethyl radical) + Fc1ccc2n[c][nH]c2c1	108.6
C-H	CCc1nc2[c]cc(F)cc2[nH]1 + [H] (hydrogen atom)	114.8
C-H	CCc1nc2c[c]c(F)cc2[nH]1 + [H] (hydrogen atom)	115.4
C-H	CCc1nc2ccc(F)[c]c2[nH]1 + [H] (hydrogen atom)	115.9
C-F	CCc1nc2cc[c]cc2[nH]1 + [F] (fluorine atom)	126.0